**Computed reaction enthalpies from bond strengths (gas phase, 298.15 K, bond dissociation enthalpies in kcal/mol, from a machine-learned potential, ±0.7 kcal/mol)**

COC1CC2N([Si](C)(C)C)CCC2(NN)C1 + CCl -> C + COC1CC2N([Si](C)(C)C)C(Cl)CC2(NN)C1; broken H-C in COC1CC2N([Si](C)(C)C)CCC2(NN)C1 89.4, C-Cl in CCl 83.6; formed H-C in C 104.7, C-Cl in COC1CC2N([Si](C)(C)C)C(Cl)CC2(NN)C1 82.9; ΔH 173.0 - 187.6 = -14.6 kcal/mol